**Reaction energies (calculated, isolated molecules, 298.15 K, ±3 kJ/mol)**

reaction,type,ΔH (kJ/mol)
CC(C)(C)c1c[nH]c(CO)n1 + chlorine (ClCl) -> CC(C)(C)c1c[nH]c(C(O)Cl)n1 + hydrogen chloride (Cl),chlorination of a saturated carbon,-140.7
CC(C)(C)c1c[nH]c(CO)n1 + chlorine (ClCl) -> CC(C)(C)c1nc(CO)[nH]c1Cl + hydrogen chloride (Cl),chlorination of the aromatic ring,-103.0
CC(C)(C)c1c[nH]c(CO)n1 + methane (C) -> ethane (CC) + CC(C)c1c[nH]c(CO)n1,exchange of groups with methane,22.7
CC(C)(C)c1c[nH]c(CO)n1 -> CC(C)(C)c1c[nH]c(C=O)n1 + hydrogen ([H][H]),loss of hydrogen from the alcohol,57.6